Computed tautomeric equilibria (isolated molecules, 298.15 K, ±0.011 to 0.04 eV):

| tautomer A | tautomer B | ΔH (A to B) (eV) | ΔG (A to B) (eV) | B at equilibrium (%) |
| --- | --- | --- | --- | --- |
| Cc1ccc(O)c(C(C)(Cc2nnsn2)S(C)(=O)=O)c1 | CC1=CC(C(C)(Cc2nnsn2)S(C)(=O)=O)C(=O)C=C1 | 0.899 | 0.912 | <1 |
| CCCC(=O)NCNC(C)=O | CCC=C(O)NCNC(C)=O | 1.101 | 1.122 | <1 |
| CCCC(=O)NCNC(C)=O | C=C(O)NCNC(=O)CCC | 1.103 | 1.174 | <1 |
| CCCC(=O)NCNC(C)=O | C=C(O)NCNC(O)=CCC | 2.280 | 2.344 | <1 |
| CCCC(=O)NCNC(C)=O | CCC=C(O)NCN=C(C)O | 1.713 | 1.742 | <1 |
| CC(=O)OC1CC([N+](=O)[O-])CO1 | C=C(O)OC1CC(=[N+]([O-])O)CO1 | 1.591 | 1.586 | <1 |
| CC(=O)OC1CC([N+](=O)[O-])CO1 | C=C(O)OC1CC([N+](=O)[O-])CO1 | 1.101 | 1.111 | <1 |
| CC(=O)OC1CC([N+](=O)[O-])CO1 | CC(=O)OC1CC(=[N+]([O-])O)CO1 | 0.513 | 0.480 | <1 |
| CC(=N)CCl | C=C(N)CCl | 0.134 | 0.151 | <1 |
| CC(=N)CCl | CC(N)=CCl | 0.009 | 0.022 | 30 |